**Calculated conformers (isolated molecules, atoms numbered as in the SMILES, hydrogens last, ±0.4 kJ/mol)**

C=CC[C@H]1CC[C@@H](CC)C1=O

conformer: shape, energy above the lowest (kJ/mol)
- 1: C1-C2-C3-C4 -116°; C2-C3-C4-C5 69°; C6-C7-C8-C9 -66°, 0.00
- 2: C1-C2-C3-C4 114°; C2-C3-C4-C5 -60°; C6-C7-C8-C9 -72°, 0.72
- 3: C1-C2-C3-C4 -119°; C2-C3-C4-C5 68°; C6-C7-C8-C9 58°, 1.07
- 4: C1-C2-C3-C4 115°; C2-C3-C4-C5 -62°; C6-C7-C8-C9 -177°, 1.22
- 5: C1-C2-C3-C4 118°; C2-C3-C4-C5 65°; C6-C7-C8-C9 -74°, 2.91

N[C@H](O)C(=O)NCc1ccc(C(F)(F)F)cc1

- 1: H18-N1-C2-O3 -69°; N1-C2-O3-H21 -140°; N1-C2-C4-O5 146°; C2-C4-N6-C7 179°; C4-N6-C7-C8 -91°; hydrogen bond O3-H···O5 2.02 Å, 0.00
- 2: H18-N1-C2-O3 48°; N1-C2-O3-H21 -143°; N1-C2-C4-O5 150°; C2-C4-N6-C7 -173°; C4-N6-C7-C8 90°; hydrogen bond O3-H···O5 2.03 Å, 1.42
- 3: H18-N1-C2-O3 -69°; N1-C2-O3-H21 -141°; N1-C2-C4-O5 147°; C2-C4-N6-C7 -180°; C4-N6-C7-C8 177°; hydrogen bond O3-H···O5 2.02 Å, 5.91
- 4: H18-N1-C2-O3 -88°; N1-C2-O3-H21 -28°; N1-C2-C4-O5 -38°; C2-C4-N6-C7 -179°; C4-N6-C7-C8 92°; hydrogen bond N1-H···O5 2.22 Å, 8.02
- 5: H18-N1-C2-O3 152°; N1-C2-O3-H21 -29°; N1-C2-C4-O5 -43°; C2-C4-N6-C7 174°; C4-N6-C7-C8 -90°, 8.73

COc1nccc(C(C)C)n1

- 1: C1-O2-C3-N4 0°; C6-C7-C8-C9 118°, 0.00
- 2: C1-O2-C3-N4 180°; C6-C7-C8-C9 119°, 0.58
- 3: C1-O2-C3-N4 0°; C6-C7-C8-C9 -62°, 3.41
- 4: C1-O2-C3-N4 180°; C6-C7-C8-C9 -62°, 4.57